**Calculated bond dissociation enthalpies (gas phase, 298.15 K, ±0.5 kcal/mol)**

CC#CC1CCC1[N+](=O)[O-]

bond  radicals formed                   bond dissociation enthalpy (kcal/mol)
C-C   [CH3] + [C]#CC1CCC1[N+](=O)[O-]   126.4
C-C   [C]#CC + O=[N+]([O-])C1[CH]CC1    125.9
C-H   [CH2]C#CC1CCC1[N+](=O)[O-] + [H]  91.1
C-H   CC#C[C]1CCC1[N+](=O)[O-] + [H]    89.2
C-H   CC#CC1[CH]CC1[N+](=O)[O-] + [H]   102.3
C-H   CC#CC1C[CH]C1[N+](=O)[O-] + [H]   101.8
C-H   CC#CC1CC[C]1[N+](=O)[O-] + [H]    98.6
C-N   CC#CC1[CH]CC1 + O=[N+][O-]        65.0

CCOC(=O)CC(=O)OC

bond  radicals formed              bond dissociation enthalpy (kcal/mol)
C-C   [CH3] + [CH2]OC(=O)CC(=O)OC  90.9
C-O   [CH2]C + COC(=O)CC([O])=O    91.0
C-O   CC[O] + COC(=O)C[C]=O        100.5
C-C   CCO[C]=O + [CH2]C(=O)OC      87.1
C-C   [CH2]C(=O)OCC + CO[C]=O      87.5
C-O   CCOC(=O)C[C]=O + C[O]        100.3
C-O   CCOC(=O)CC([O])=O + [CH3]    88.8
C-H   [CH2]COC(=O)CC(=O)OC + [H]   103.0
C-H   C[CH]OC(=O)CC(=O)OC + [H]    98.2
C-H   CCOC(=O)[CH]C(=O)OC + [H]    96.5
C-H   [CH2]OC(=O)CC(=O)OCC + [H]   99.8